**Conformers (calculated, gas phase, atoms numbered as in the SMILES, hydrogens last, ±0.1 kcal/mol)**

Cc1ccc(C=C=CCCc2ccccc2)cc1:

| conformer | shape | energy above the lowest (kcal/mol) |
| --- | --- | --- |
| 1 | C4-C5-C6-C7 -11°; C7-C8-C9-C10 -122°; C8-C9-C10-C11 63°; C9-C10-C11-C12 -104° | 0.00 |
| 2 | C4-C5-C6-C7 -178°; C7-C8-C9-C10 -107°; C8-C9-C10-C11 -61°; C9-C10-C11-C12 -84° | 1.96 |
| 3 | C4-C5-C6-C7 -174°; C7-C8-C9-C10 -113°; C8-C9-C10-C11 -61°; C9-C10-C11-C12 -77° | 1.97 |
| 4 | C4-C5-C6-C7 179°; C7-C8-C9-C10 111°; C8-C9-C10-C11 179°; C9-C10-C11-C12 82° | 2.10 |
| 5 | C4-C5-C6-C7 -2°; C7-C8-C9-C10 -108°; C8-C9-C10-C11 -62°; C9-C10-C11-C12 96° | 2.11 |

Cc1ccc(CC=C=COc2ccccc2)cc1:

| conformer | shape | energy above the lowest (kcal/mol) |
| --- | --- | --- |
| 1 | C4-C5-C6-C7 -82°; C5-C6-C7-C8 -5°; C8-C9-O10-C11 -129°; C9-O10-C11-C12 -162° | 0.00 |
| 2 | C4-C5-C6-C7 -114°; C5-C6-C7-C8 -112°; C8-C9-O10-C11 2°; C9-O10-C11-C12 -119° | 0.31 |
| 3 | C4-C5-C6-C7 -138°; C5-C6-C7-C8 -115°; C8-C9-O10-C11 5°; C9-O10-C11-C12 -111° | 0.36 |
| 4 | C4-C5-C6-C7 -138°; C5-C6-C7-C8 -118°; C8-C9-O10-C11 -3°; C9-O10-C11-C12 -97° | 0.48 |